Tautomeric equilibria, calculated (isolated molecules, 298.15 K, from a machine-learned potential, ±0.02 eV)

tautomer A: tautomer B; ΔH (A to B) (eV); ΔG (A to B) (eV); B at equilibrium (%)
C#CCC1CN=NN1: C#CCC1CNN=N1; 0.037; 0.033; 22
CS(=O)(=O)c1cc2ccc(C(N)=O)cc2o1: CS(=O)(=O)c1cc2ccc(C(=N)O)cc2o1; 0.495; 0.504; <1